Calculated positions (Å), relaxed molecules. Atoms in the order of the SMILES, hydrogens last

## COP(=O)(OC)OCN

Double bond: P3=O4

19
COP(=O)(OC)OCN
C 0.030 1.657 1.921
O 0.949 0.951 1.080
P 0.449 0.496 -0.342
O -0.148 1.514 -1.196
O 1.744 -0.133 -0.959
C 2.475 -1.139 -0.251
O -0.521 -0.700 0.015
C -1.510 -1.084 -1.008
N -2.618 -0.218 -1.114
H 0.575 1.921 2.820
H -0.320 2.556 1.417
H -0.813 1.018 2.173
H 3.239 -1.498 -0.931
H 1.816 -1.957 0.033
H 2.935 -0.710 0.636
H -0.993 -1.137 -1.963
H -1.824 -2.075 -0.697
H -2.317 0.712 -1.375
H -3.149 -0.175 -0.258

## O=C(O)CCC(=S)OCc1ccc(F)cc1

Double bonds: O1=C2, C6=S7
Aromatic bonds: C10:C11, C10:C16, C11:C12, C12:C13, C13:C15, C15:C16

27
O=C(O)CCC(=S)OCc1ccc(F)cc1
O 2.293 -0.981 -0.926
C 1.926 -0.140 -1.705
O 2.030 1.179 -1.457
C 1.313 -0.405 -3.053
C -0.140 0.083 -3.156
C -1.016 -0.653 -2.181
S -2.018 -1.877 -2.571
O -0.799 -0.184 -0.955
C -1.424 -0.855 0.159
C -0.905 -0.214 1.405
C 0.409 -0.451 1.814
C 0.913 0.154 2.957
C 0.082 0.992 3.682
F 0.564 1.577 4.790
C -1.224 1.245 3.310
C -1.710 0.635 2.157
H 2.384 1.265 -0.563
H 1.368 -1.475 -3.239
H 1.909 0.116 -3.803
H -0.183 1.150 -2.938
H -0.506 -0.097 -4.162
H -2.504 -0.758 0.064
H -1.167 -1.913 0.098
H 1.044 -1.101 1.227
H 1.925 -0.018 3.293
H -1.836 1.904 3.907
H -2.729 0.823 1.845

## C=C(/C=C\c1ccco1)CF

Double bonds: C1=C2, C3=C4
Aromatic bonds: C5:C6, C5:O9, C6:C7, C7:C8, C8:O9

20
C=C(/C=C\c1ccco1)CF
C -3.002 1.512 -0.246
C -1.836 0.846 -0.224
C -0.829 1.264 0.751
C 0.420 0.861 1.072
C 1.320 -0.157 0.593
C 2.579 -0.453 1.039
C 3.053 -1.537 0.243
C 2.055 -1.821 -0.629
O 0.994 -0.994 -0.430
C -1.610 -0.289 -1.178
F -2.726 -0.478 -1.978
H -3.176 2.330 0.440
H -3.785 1.251 -0.939
H -1.183 2.092 1.355
H 0.880 1.418 1.880
H 3.093 0.048 1.840
H 4.004 -2.035 0.305
H 1.942 -2.546 -1.412
H -1.425 -1.220 -0.647
H -0.766 -0.091 -1.835

## C#CC[C@H](NC(C)C)C(=O)O

Double bond: C9=O10
Triple bond: C1#C2

24
C#CC[C@H](NC(C)C)C(=O)O
C -2.696 -0.931 1.921
C -1.868 -1.500 1.255
C -0.841 -2.127 0.426
C 0.325 -1.169 0.158
N -0.124 0.005 -0.575
C 0.674 1.218 -0.327
C 0.421 1.814 1.052
C 0.379 2.227 -1.422
C 1.364 -1.931 -0.671
O 2.069 -2.781 -0.203
O 1.377 -1.591 -1.962
H -3.434 -0.457 2.519
H -1.280 -2.437 -0.525
H -0.451 -3.018 0.914
H 0.798 -0.925 1.113
H -1.095 0.198 -0.351
H 1.722 0.914 -0.401
H 0.594 1.090 1.847
H -0.613 2.156 1.125
H 1.074 2.668 1.227
H 0.620 1.822 -2.403
H -0.680 2.491 -1.414
H 0.953 3.140 -1.271
H 0.708 -0.877 -2.028